Proton affinities (computed, gas phase, 298.15 K, from a machine-learned potential, ±2 kJ/mol)

CC1CCCN1B(O)O:

ion formed: atom, proton affinity (kJ/mol)
- CC1CCC[NH+]1B(O)O: N, 922.1
- CC1CCCN1B(O)[OH2+]: O, 800.6

CC1CCCNC1:

- CC1CCC[NH2+]C1: N, 958.8

CC1CCCNC1C(F)F:

- CC1CCC[NH2+]C1C(F)F: N, 940.9

CC1CCCOC1:

- CC1CCC[OH+]C1: O, 830.6

CC1CCCONC1C(F)(F)F:

- CC1CCCO[NH2+]C1C(F)(F)F: N, 869.6
- CC1CCC[OH+]NC1C(F)(F)F: O, 803.9

CC1CCCS1:

- CC1CCC[SH+]1: S, 857.5

CC1CCCc2cccc(OC(=O)C3CC(C(F)F)CO3)c21:

- CC1CCCc2cccc(OC(=[OH+])C3CC(C(F)F)CO3)c21: O, 868.1
- CC1CCCc2cccc(OC(=O)C3CC(C(F)F)C[OH+]3)c21: O, 851.7
- CC1CCCc2cccc([OH+]C(=O)C3CC(C(F)F)CO3)c21: O, 794.1

CC1CCCc2nc[nH]c21:

- CC1CCCc2[nH+]c[nH]c21: N, 983.3

CC1CCN(C=Cc2cn(C#N)cn2)O1:

- CC1CC[NH+](C=Cc2cn(C#N)cn2)O1: N, 956.5
- CC1CCN(C=Cc2cn(C#N)c[nH+]2)O1: N, 923.1
- CC1CCN(C=Cc2cn(C#[NH+])cn2)O1: N, 815.2

CC1CCN(C=Nc2ccccc2)C(F)(S(C)(=O)=O)C1:

- CC1CCN(C=[NH+]c2ccccc2)C(F)(S(C)(=O)=O)C1: N, 985.7

CC1CCN(CCO)CN1:

- CC1CC[NH+](CCO)CN1: N, 984.5
- CC1CCN(CCO)C[NH2+]1: N, 965.5